Calculated positions (Å) and forces (eV/Å, ±0.009), one bond to hydrogen stretched or pressed. Atoms in the order of the SMILES, hydrogens last

molecule	bond	relaxed length (Å)	length (Å)	force on H, away from its neighbour (eV/Å)	energy above the relaxed shape (eV)
O=CC[C@@H](O)[C@H](O)[C@@H]1CO1	C9–H19	1.082	0.953	6.620	0.377

## O=CC[C@@H](O)[C@H](O)[C@@H]1CO1

atom	x (Å)	y (Å)	z (Å)	Fx (eV/Å)	Fy (eV/Å)	Fz (eV/Å)
O1	-1.156	3.279	-0.523	-0.006	-0.011	-0.009
C2	-1.239	2.311	-1.247	0.008	-0.001	0.010
C3	-0.577	0.994	-0.969	0.027	0.016	-0.014
C4	0.321	1.037	0.257	-0.009	0.022	-0.001
O5	-0.412	1.371	1.423	-0.013	0.030	-0.004
C6	0.993	-0.302	0.549	-0.002	-0.021	0.021
O7	1.860	-0.670	-0.500	0.012	-0.020	-0.016
C8	-0.028	-1.386	0.806	-0.096	-0.014	0.006
C9	0.322	-2.794	0.677	-6.013	1.500	1.636
O10	-0.402	-2.124	-0.372	-0.047	0.082	-0.035
H11	-1.838	2.365	-2.171	0.005	0.002	0.003
H12	-1.367	0.245	-0.855	-0.012	-0.010	-0.002
H13	-0.010	0.710	-1.860	-0.014	0.005	0.016
H14	1.117	1.767	0.083	-0.005	0.001	0.001
H15	-0.739	2.266	1.288	0.016	-0.034	-0.001
H16	1.595	-0.170	1.449	-0.009	0.007	-0.016
H17	1.330	-1.197	-1.112	0.000	0.006	0.010
H18	-0.857	-1.106	1.443	0.006	0.000	-0.015
H19	1.218	-3.027	0.451	6.215	-1.614	-1.612
H20	-0.254	-3.536	1.213	-0.063	0.054	0.020